## Bond dissociation enthalpies (calculated, gas phase, 298.15 K, machine-learned potential, ±0.02 eV)

### CC(C)(C)C1CCCC1C(C)(C)C

bond: radicals formed; bond dissociation enthalpy (eV)
- C-C: [CH3] + C[C](C)C1CCCC1C(C)(C)C; 3.625
- C-C: C[C](C)C + CC(C)(C)C1[CH]CCC1; 3.400
- C-H: [CH2]C(C)(C)C1CCCC1C(C)(C)C + [H]; 4.396
- C-H: CC(C)(C)[C]1CCCC1C(C)(C)C + [H]; 4.158
- C-H: CC(C)(C)C1[CH]CCC1C(C)(C)C + [H]; 4.108
- C-H: CC(C)(C)C1C[CH]CC1C(C)(C)C + [H]; 4.161

### CNC(OC(=O)c1cccnc1)c1nnsc1OCN

- C-N: [CH3] + [NH]C(OC(=O)c1cccnc1)c1nnsc1OCN; 3.769
- C-N: C[NH] + NCOc1snnc1[CH]OC(=O)c1cccnc1; 3.451
- C-O: CN[CH]c1nnsc1OCN + [O]C(=O)c1cccnc1; 3.416
- C-O: CNC([O])c1nnsc1OCN + O=[C]c1cccnc1; 4.448
- C-C: CNC(O[C]=O)c1nnsc1OCN + [c]1cccnc1; 4.511
- C-C: CN[CH]OC(=O)c1cccnc1 + NCOc1[c]nns1; 4.524
- C-O: CNC(OC(=O)c1cccnc1)c1[c]snn1 + NC[O]; 4.515
- C-O: CNC(OC(=O)c1cccnc1)c1nnsc1[O] + [CH2]N; 2.625
- C-N: [CH2]Oc1snnc1C(NC)OC(=O)c1cccnc1 + [NH2]; 3.972
- C-H: [CH2]NC(OC(=O)c1cccnc1)c1nnsc1OCN + [H]; 4.088
- N-H: C[N]C(OC(=O)c1cccnc1)c1nnsc1OCN + [H]; 4.337
- C-H: CN[C](OC(=O)c1cccnc1)c1nnsc1OCN + [H]; 3.869
- C-H: CNC(OC(=O)c1[c]ccnc1)c1nnsc1OCN + [H]; 4.945
- C-H: CNC(OC(=O)c1c[c]cnc1)c1nnsc1OCN + [H]; 4.873
- C-H: CNC(OC(=O)c1cc[c]nc1)c1nnsc1OCN + [H]; 4.661
- C-H: CNC(OC(=O)c1[c]nccc1)c1nnsc1OCN + [H]; 4.680
- C-H: CNC(OC(=O)c1cccnc1)c1nnsc1O[CH]N + [H]; 4.237
- N-H: CNC(OC(=O)c1cccnc1)c1nnsc1OC[NH] + [H]; 4.524

### O=C(O)CC(=O)CCl

- C-O: O=[C]CC(=O)CCl + [OH]; 4.750
- C-C: O=[C]O + [CH2]C(=O)CCl; 3.692
- C-C: [CH2]C(=O)O + O=[C]CCl; 3.422
- C-C: O=[C]CC(=O)O + [CH2]Cl; 3.541
- C-Cl: [CH2]C(=O)CC(=O)O + [Cl]; 3.325
- O-H: [O]C(=O)CC(=O)CCl + [H]; 4.828
- C-H: O=C(O)[CH]C(=O)CCl + [H]; 4.044
- C-H: O=C(O)CC(=O)[CH]Cl + [H]; 3.915

### ClCc1cccc(CC2CO2)c1

- C-Cl: [Cl] + [CH2]c1cccc(CC2CO2)c1; 3.110
- C-C: [CH2]Cl + [c]1cccc(CC2CO2)c1; 4.373
- C-C: ClCc1c[c]ccc1 + [CH2]C1CO1; 4.385
- C-C: [CH2]c1cccc(CCl)c1 + [CH]1CO1; 3.660
- C-H: Cl[CH]c1cccc(CC2CO2)c1 + [H]; 3.758
- C-H: ClCc1[c]ccc(CC2CO2)c1 + [H]; 4.916
- C-H: ClCc1c[c]cc(CC2CO2)c1 + [H]; 4.890
- C-H: ClCc1cc[c]c(CC2CO2)c1 + [H]; 4.891
- C-H: ClCc1cccc([CH]C2CO2)c1 + [H]; 3.804
- C-H: ClCc1cccc(C[C]2CO2)c1 + [H]; 4.481
- C-H: ClCc1cccc(CC2[CH]O2)c1 + [H]; 4.503
- C-H: ClCc1[c]c(CC2CO2)ccc1 + [H]; 4.904

### CC(=O)OCN=CCN(C)C

- C-C: [CH3] + CN(C)CC=NCO[C]=O; 4.108
- C-O: C[C]=O + CN(C)CC=NC[O]; 4.261
- C-O: CC([O])=O + [CH2]N=CCN(C)C; 3.425
- C-N: [CH2]OC(C)=O + CN(C)CC=[N]; 3.302
- C-C: [CH]=NCOC(C)=O + [CH2]N(C)C; 3.633
- C-N: [CH2]C=NCOC(C)=O + C[N]C; 3.003
- C-N: C[N]CC=NCOC(C)=O + [CH3]; 3.478
- C-H: [CH2]C(=O)OCN=CCN(C)C + [H]; 4.276
- C-H: CC(=O)O[CH]N=CCN(C)C + [H]; 3.752
- C-H: CC(=O)OCN=[C]CN(C)C + [H]; 4.305
- C-H: CC(=O)OCN=C[CH]N(C)C + [H]; 3.454
- C-H: [CH2]N(C)CC=NCOC(C)=O + [H]; 4.057

### FC1C=CC2=CC=CC21

- C-F: [F] + [CH]1C=CC2=CC=CC12; 4.104
- C-H: F[C]1C=CC2=CC=CC12 + [H]; 3.591
- C-H: FC1[C]=CC2=CC=CC21 + [H]; 5.008
- C-H: FC1C=[C]C2=CC=CC21 + [H]; 4.968
- C-H: FC1C=CC2=[C]C=CC21 + [H]; 5.013
- C-H: FC1C=CC2=C[C]=CC21 + [H]; 4.982
- C-H: FC1C=CC2=CC=[C]C21 + [H]; 5.025
- C-H: FC1C=CC2=CC=C[C]21 + [H]; 3.323